# Proton affinities (computed, gas phase, 298.15 K, machine-learned potential, ±0.02 eV)

## COc1coc(C#N)n1

| ion formed | atom | proton affinity (eV) |
| --- | --- | --- |
| COc1coc(C#N)[nH+]1 | N | 8.592 |
| COc1coc(C#[NH+])n1 | N | 7.999 |
| C[OH+]c1coc(C#N)n1 | O | 7.345 |

## COC(=O)c1ccccc1[N+](=O)[O-]

| ion formed | atom | proton affinity (eV) |
| --- | --- | --- |
| COC(=[OH+])c1ccccc1[N+](=O)[O-] | O | 8.875 |

## C=CC=Nc1ccc(Cl)cc1

| ion formed | atom | proton affinity (eV) |
| --- | --- | --- |
| C=CC=[NH+]c1ccc(Cl)cc1 | N | 9.598 |

## CC(=O)Nc1cc(O)cc(F)n1

| ion formed | atom | proton affinity (eV) |
| --- | --- | --- |
| CC(=[OH+])Nc1cc(O)cc(F)n1 | O | 8.985 |

## CC(C)(C)C1CCCC1O

| ion formed | atom | proton affinity (eV) |
| --- | --- | --- |
| CC(C)(C)C1CCCC1[OH2+] | O | 8.496 |

## CSC1CN(Br)CCO1

| ion formed | atom | proton affinity (eV) |
| --- | --- | --- |
| CSC1C[NH+](Br)CCO1 | N | 9.373 |
| C[SH+]C1CN(Br)CCO1 | S | 8.769 |
| CSC1CN(Br)CC[OH+]1 | O | 8.491 |

## FC(F)(F)c1cc(Cl)nc(Br)n1

| ion formed | atom | proton affinity (eV) |
| --- | --- | --- |
| FC(F)(F)c1cc(Cl)nc(Br)[nH+]1 | N | 8.600 |
| FC(F)(F)c1cc(Cl)[nH+]c(Br)n1 | N | 8.530 |

## CCc1cc(CCO)on1

| ion formed | atom | proton affinity (eV) |
| --- | --- | --- |
| CCc1cc(CCO)o[nH+]1 | N | 9.413 |
| CCc1cc(CC[OH2+])on1 | O | 8.476 |

## C=CCNc1cccc(OC)c1

| ion formed | atom | proton affinity (eV) |
| --- | --- | --- |
| C=CC[NH2+]c1cccc(OC)c1 | N | 9.659 |
| C=CCNc1cccc([OH+]C)c1 | O | 8.430 |